## Deprotonation enthalpies, computed (isolated molecules, 298.15 K, ±2 kJ/mol)

### C#Cc1cc(N(C)C)n[nH]1

{"ion_formed": "C#Cc1cc(N(C)C)n[n-]1", "atom": "N", "deprotonation_enthalpy_kj_per_mol": 1452.3}
{"ion_formed": "[C-]#Cc1cc(N(C)C)n[nH]1", "atom": "C", "deprotonation_enthalpy_kj_per_mol": 1527.9}

### C#Cc1cc(N)n[nH]1

{"ion_formed": "C#Cc1cc(N)n[n-]1", "atom": "N", "deprotonation_enthalpy_kj_per_mol": 1454.9}
{"ion_formed": "[C-]#Cc1cc(N)n[nH]1", "atom": "C", "deprotonation_enthalpy_kj_per_mol": 1528.2}
{"ion_formed": "C#Cc1cc([NH-])n[nH]1", "atom": "N", "deprotonation_enthalpy_kj_per_mol": 1545.0}

### C#Cc1cc(O)n[nH]1

{"ion_formed": "C#Cc1cc(O)n[n-]1", "atom": "N", "deprotonation_enthalpy_kj_per_mol": 1441.0}
{"ion_formed": "C#Cc1cc([O-])n[nH]1", "atom": "O", "deprotonation_enthalpy_kj_per_mol": 1465.3}
{"ion_formed": "[C-]#Cc1cc(O)n[nH]1", "atom": "C", "deprotonation_enthalpy_kj_per_mol": 1519.6}

### C#Cc1cc(OC(C)=O)[nH]n1

{"ion_formed": "C#Cc1cc(OC(C)=O)[n-]n1", "atom": "N", "deprotonation_enthalpy_kj_per_mol": 1404.2}
{"ion_formed": "C#Cc1cc(OC([CH2-])=O)[nH]n1", "atom": "C", "deprotonation_enthalpy_kj_per_mol": 1458.1}
{"ion_formed": "[C-]#Cc1cc(OC(C)=O)[nH]n1", "atom": "C", "deprotonation_enthalpy_kj_per_mol": 1560.2}